# Enthalpies of isomers (computed, gas phase, 298.15 K)

## C5H9N (±0.7 kJ/mol)

isomer,relative enthalpy (kJ/mol)
C=C(C)/C=N/C,0
C=C(C)/C=N\C,32

## C14H15Cl (±1 kJ/mol)

isomer,relative enthalpy (kJ/mol)
CC/C=C/C=C/C=C/c1ccc(Cl)cc1,0
CC/C=C/C=C\C=C\c1ccc(Cl)cc1,6
CC/C=C/C=C/C=C\c1ccc(Cl)cc1,10
CC/C=C/C=C\C=C/c1ccc(Cl)cc1,16

## C7H9BO4 (±2 kJ/mol)

isomer,relative enthalpy (kJ/mol)
OB(O)OCOc1ccccc1,0
OB(O)/C=C(\O)Cc1ccco1,152
CC#C[C@H]1COC(=O)[C@@H]1B(O)O,184
OB(O)/C=C\[C@H](O)c1ccco1,207
CC#CCOC(=O)/C=C\B(O)O,256
CC#CC(=O)/C=C\[C@H](O)B(O)O,303

## C10H11NO (±0.9 kJ/mol)

isomer,relative enthalpy (kJ/mol)
CC#C[C@H]1CC[C@@H](CC#N)C1=O,0
CC#C[C@H]1CC[C@H](CC#N)C1=O,2

## C10H12O2S (±1 kJ/mol)

isomer,relative enthalpy (kJ/mol)
C#CC[C@@H]1C=C[C@H](S(C)(=O)=O)C=C1,0
C#CC[C@@H]1C=C[C@@H](S(C)(=O)=O)C=C1,1

## C12H24N2O2S (±1.1 kJ/mol)

isomer,relative enthalpy (kJ/mol)
NS(=O)(=O)C[C@H]1CC[C@@H]2CCCCNC[C@H]2C1,0
NS(=O)(=O)C[C@H]1CC[C@H]2CCCCNC[C@H]2C1,5
NS(=O)(=O)C[C@H]1CC[C@H]2CCCCNC[C@@H]2C1,10
NS(=O)(=O)C[C@H]1CC[C@@H]2CCCCNC[C@@H]2C1,18

## C9H15N (±1.9 kJ/mol)

isomer,relative enthalpy (kJ/mol)
C=C[C@H]1CCC[C@@H](C=C)N1,0
C#C[C@H]1CCC[C@H](CC)N1,47
C#CCC[C@H](CN)C(=C)C,105

## C6H11NO3S (±0.9 kJ/mol)

isomer,relative enthalpy (kJ/mol)
CC(=O)NC[C@H](C=O)[S@](C)=O,0
CC(=O)NC[C@H](C=O)[S@@](C)=O,1